# Calculated conformers (isolated molecules, atoms numbered as in the SMILES, hydrogens last, from a machine-learned potential, ±0.4 kJ/mol)

## C[C@@H](c1ccccc1)[C@@H]1NCO[C@H](N)[C@@H]1/N=N/c1cncnn1

conformer,shape,relative energy (kJ/mol)
1,C1-C2-C3-C4 -122°; C1-C2-C9-N10 -67°; O12-C13-N14-H38 -56°; C13-C15-N16-N17 110°; N16-N17-C18-C19 -142°; C2 on C9 equatorial; N14 on C13 equatorial; N16 on C15 axial,0.00
2,C1-C2-C3-C4 -124°; C1-C2-C9-N10 -68°; O12-C13-N14-H38 -177°; C13-C15-N16-N17 102°; N16-N17-C18-C19 -23°; C2 on C9 equatorial; N14 on C13 equatorial; N16 on C15 axial,4.10
3,C1-C2-C3-C4 52°; C1-C2-C9-N10 -66°; O12-C13-N14-H38 177°; C13-C15-N16-N17 104°; N16-N17-C18-C19 21°; C2 on C9 equatorial; N14 on C13 equatorial; N16 on C15 axial,6.18
4,C1-C2-C3-C4 41°; C1-C2-C9-N10 60°; O12-C13-N14-H38 -55°; C13-C15-N16-N17 110°; N16-N17-C18-C19 -137°; C2 on C9 equatorial; N14 on C13 equatorial; N16 on C15 axial,9.20
5,C1-C2-C3-C4 -124°; C1-C2-C9-N10 179°; O12-C13-N14-H38 -57°; C13-C15-N16-N17 127°; N16-N17-C18-C19 21°; C2 on C9 equatorial; N14 on C13 equatorial; N16 on C15 axial,10.46

## C[C@@H](c1ccccc1)[C@@H]1O[C@@H]2CCCC[C@@]23[C@H](/C=N/O)N[C@H]13

conformer,shape,relative energy (kJ/mol)
1,C1-C2-C3-C4 64°; C1-C2-C9-O10 -160°; C16-C17-C18-N19 125°; C18-N19-O20-H44 -180°; O10 on C11 axial; C17 on C16 axial; C22 on C16 equatorial,0.00
2,C1-C2-C3-C4 65°; C1-C2-C9-O10 -169°; C16-C17-C18-N19 123°; C18-N19-O20-H44 -179°,7.49
3,C1-C2-C3-C4 -128°; C1-C2-C9-O10 -173°; C16-C17-C18-N19 122°; C18-N19-O20-H44 -179°,7.61
4,C1-C2-C3-C4 -136°; C1-C2-C9-O10 -176°; C16-C17-C18-N19 122°; C18-N19-O20-H44 -179°,7.91

## C[C@@H](c1ccccc1)[C@@H]1O[C@@H]2CCCC[C@]23[C@H](/C=N/O)N[C@H]13

conformer,shape,relative energy (kJ/mol)
1,C1-C2-C3-C4 -129°; C1-C2-C9-O10 175°; C16-C17-C18-N19 131°; C18-N19-O20-H44 -179°; O10 on C11 equatorial; C17 on C16 axial; C22 on C16 equatorial,0.00
2,C1-C2-C3-C4 -121°; C1-C2-C9-O10 -66°; C16-C17-C18-N19 129°; C18-N19-O20-H44 -178°; O10 on C11 equatorial; C17 on C16 axial; C22 on C16 equatorial,0.15
3,C1-C2-C3-C4 56°; C1-C2-C9-O10 -70°; C16-C17-C18-N19 130°; C18-N19-O20-H44 -178°; O10 on C11 equatorial; C17 on C16 axial; C22 on C16 equatorial,0.27
4,C1-C2-C3-C4 -135°; C1-C2-C9-O10 177°; C16-C17-C18-N19 122°; C18-N19-O20-H44 -178°; O10 on C11 equatorial; C17 on C16 axial; C22 on C16 equatorial,0.75

## C[C@@H](c1ccccc1)[C@@H]1SCCC[C@@H]1S(N)(=O)=O

conformer,shape,relative energy (kJ/mol)
1,C1-C2-C3-C4 41°; C1-C2-C9-S10 -73°; C13-C14-S15-N16 70°; C14-S15-N16-H36 -124°; C2 on C9 axial; S15 on C14 equatorial,0.00
2,C1-C2-C3-C4 -139°; C1-C2-C9-S10 -73°; C13-C14-S15-N16 -175°; C14-S15-N16-H36 122°; C2 on C9 axial; S15 on C14 equatorial,4.87
3,C1-C2-C3-C4 41°; C1-C2-C9-S10 -77°; C13-C14-S15-N16 -50°; C14-S15-N16-H36 111°; C2 on C9 axial; S15 on C14 equatorial,7.63
4,C1-C2-C3-C4 59°; C1-C2-C9-S10 -179°; C13-C14-S15-N16 -66°; C14-S15-N16-H36 -47°; C2 on C9 equatorial; S15 on C14 axial,11.92

## C[C@@H](c1ccccc1)[C@@H]1SCCC[C@H]1S(N)(=O)=O

conformer,shape,relative energy (kJ/mol)
1,C1-C2-C3-C4 31°; C1-C2-C9-S10 -77°; C13-C14-S15-N16 -49°; C14-S15-N16-H36 -128°; C2 on C9 equatorial; S15 on C14 equatorial,0.00
2,C1-C2-C3-C4 12°; C1-C2-C9-S10 79°; C13-C14-S15-N16 80°; C14-S15-N16-H36 -134°; C2 on C9 equatorial; S15 on C14 equatorial,1.81
3,C1-C2-C3-C4 39°; C1-C2-C9-S10 -62°; C13-C14-S15-N16 -59°; C14-S15-N16-H36 -120°,3.05
4,C1-C2-C3-C4 -116°; C1-C2-C9-S10 -179°; C13-C14-S15-N16 53°; C14-S15-N16-H36 -154°; C2 on C9 axial; S15 on C14 axial,4.26
5,C1-C2-C3-C4 47°; C1-C2-C9-S10 -58°; C13-C14-S15-N16 -168°; C14-S15-N16-H36 -123°; C2 on C9 axial; S15 on C14 axial,7.88

## C[C@@H](c1ccccc1)S(N)(=O)=O

conformer,shape,relative energy (kJ/mol)
1,C1-C2-C3-C4 50°; C1-C2-S9-N10 179°; C2-S9-N10-H22 -130°,0.00
2,C1-C2-C3-C4 48°; C1-C2-S9-N10 61°; C2-S9-N10-H22 119°,3.77
3,C1-C2-C3-C4 -160°; C1-C2-S9-N10 -73°; C2-S9-N10-H22 71°,4.54